**Conformers (calculated, gas phase, atoms numbered as in the SMILES, hydrogens last, machine-learned potential, ±0.4 kJ/mol)**

**CCc1cccc(C(=O)Oc2ccn[nH]2)c1**

conformer: shape | energy above the lowest (kJ/mol)
1: C1-C2-C3-C4 -89°; C6-C7-C8-O9 -179°; C7-C8-O10-C11 -180°; C8-O10-C11-C12 -179°; hydrogen bond N15-H···O9 2.06 Å | 0.0
2: C1-C2-C3-C4 89°; C6-C7-C8-O9 0°; C7-C8-O10-C11 180°; C8-O10-C11-C12 -180°; hydrogen bond N15-H···O9 2.07 Å | 0.2
3: C1-C2-C3-C4 -83°; C6-C7-C8-O9 0°; C7-C8-O10-C11 -180°; C8-O10-C11-C12 179°; hydrogen bond N15-H···O9 2.07 Å | 0.2
4: C1-C2-C3-C4 -96°; C6-C7-C8-O9 1°; C7-C8-O10-C11 180°; C8-O10-C11-C12 -180°; hydrogen bond N15-H···O9 2.07 Å | 0.3

**O=C(O)CC(=O)CC(=O)B(O)O**

1: O1-C2-O3-H13 -1°; O1-C2-C4-C5 4°; C2-C4-C5-O6 103°; C4-C5-C7-C8 158°; C5-C7-C8-O9 118°; hydrogen bond O11-H···O9 2.25 Å; hydrogen bond O12-H···O1 1.92 Å | 0.0
2: O1-C2-O3-H13 0°; O1-C2-C4-C5 -3°; C2-C4-C5-O6 -114°; C4-C5-C7-C8 113°; C5-C7-C8-O9 -116°; hydrogen bond O12-H···O6 1.88 Å | 1.5
3: O1-C2-O3-H13 -174°; O1-C2-C4-C5 148°; C2-C4-C5-O6 39°; C4-C5-C7-C8 120°; C5-C7-C8-O9 137°; hydrogen bond O3-H···O6 1.79 Å | 5.5
4: O1-C2-O3-H13 3°; O1-C2-C4-C5 -101°; C2-C4-C5-O6 7°; C4-C5-C7-C8 80°; C5-C7-C8-O9 -75° | 7.9

**CON1CC[C@@H](F)C1**

conformer: shape; energy above the lowest (kJ/mol)
1: C1-O2-N3-C4 -125°; 0.0
2: C1-O2-N3-C4 124°; 4.1
3: C1-O2-N3-C4 126°; 5.7